**Computed acidities of C=C(B(O)O)C1CO1 (gas phase, 298.15 K, machine-learned potential, ±0.02 eV)**

ion formed: atom | deprotonation enthalpy (eV)
- C=C(B([O-])O)C1CO1: O | 15.366